# Acidities, computed (gas phase, 298.15 K, machine-learned potential, ±2 kJ/mol)

## COC(=O)CNC(=O)NCC(C)=O

| ion formed | atom | deprotonation enthalpy (kJ/mol) |
| --- | --- | --- |
| COC(=O)CNC(=O)N[CH-]C(C)=O | C | 1453.8 |
| COC(=O)CNC(=O)[N-]CC(C)=O | N | 1464.5 |
| COC(=O)[CH-]NC(=O)NCC(C)=O | C | 1465.0 |
| [CH2-]C(=O)CNC(=O)NCC(=O)OC | C | 1466.4 |
| COC(=O)C[N-]C(=O)NCC(C)=O | N | 1466.5 |

## COC(=O)CNC(=O)NCC(C)C

| ion formed | atom | deprotonation enthalpy (kJ/mol) |
| --- | --- | --- |
| COC(=O)C[N-]C(=O)NCC(C)C | N | 1483.7 |
| COC(=O)CNC(=O)[N-]CC(C)C | N | 1485.2 |
| COC(=O)[CH-]NC(=O)NCC(C)C | C | 1521.7 |

## COC(=O)CNC(=O)NCC(N)=O

| ion formed | atom | deprotonation enthalpy (kJ/mol) |
| --- | --- | --- |
| COC(=O)C[N-]C(=O)NCC(N)=O | N | 1445.8 |
| COC(=O)CNC(=O)NCC([NH-])=O | N | 1452.8 |
| COC(=O)CNC(=O)[N-]CC(N)=O | N | 1453.6 |
| COC(=O)[CH-]NC(=O)NCC(N)=O | C | 1467.6 |
| COC(=O)CNC(=O)N[CH-]C(N)=O | C | 1501.5 |

## COC(=O)CNC(=O)NCC=O

| ion formed | atom | deprotonation enthalpy (kJ/mol) |
| --- | --- | --- |
| COC(=O)CNC(=O)N[CH-]C=O | C | 1445.6 |
| COC(=O)CNC(=O)[N-]CC=O | N | 1459.9 |
| COC(=O)C[N-]C(=O)NCC=O | N | 1461.1 |
| COC(=O)[CH-]NC(=O)NCC=O | C | 1488.5 |